Conformers (computed, isolated molecules, atoms numbered as in the SMILES, hydrogens last, machine-learned potential, ±0.4 kJ/mol):

NC(=O)[C@H]1C[C@@H]2CSCO[C@@H]2C1:

conformer: shape | ΔE (kJ/mol)
- 1: H13-N1-C2-O3 0°; N1-C2-C4-C5 102°; C5 on C6 axial; C12 on C11 equatorial | 0.0
- 2: H13-N1-C2-O3 -9°; N1-C2-C4-C5 -42°; C5 on C6 axial; C12 on C11 equatorial | 13.2
- 3: H13-N1-C2-O3 -177°; N1-C2-C4-C5 126° | 13.3
- 4: H13-N1-C2-O3 177°; N1-C2-C4-C5 93° | 14.9

CC(=O)[C@H]1CCCc2ncccc21:

- 1: C1-C2-C4-C5 -55° | 0.0
- 2: C1-C2-C4-C5 -117° | 2.7
- 3: C1-C2-C4-C5 85° | 3.4

OCC[C@H]1CCCS[C@H]2CC[C@H]12:

- 1: H13-O1-C2-C3 -65°; O1-C2-C3-C4 -57°; C2-C3-C4-C5 179° | 0.0
- 2: H13-O1-C2-C3 175°; O1-C2-C3-C4 172°; C2-C3-C4-C5 61° | 1.3
- 3: H13-O1-C2-C3 58°; O1-C2-C3-C4 -180°; C2-C3-C4-C5 177° | 2.0
- 4: H13-O1-C2-C3 -176°; O1-C2-C3-C4 -66°; C2-C3-C4-C5 -58° | 3.5
- 5: H13-O1-C2-C3 -176°; O1-C2-C3-C4 -80°; C2-C3-C4-C5 62° | 4.1

OCC[C@H]1CCCS[C@H]2CC[C@@H]12:

- 1: H13-O1-C2-C3 -64°; O1-C2-C3-C4 -54°; C2-C3-C4-C5 179° | 0.0
- 2: H13-O1-C2-C3 63°; O1-C2-C3-C4 61°; C2-C3-C4-C5 72° | 0.3
- 3: H13-O1-C2-C3 63°; O1-C2-C3-C4 -60°; C2-C3-C4-C5 178° | 1.8
- 4: H13-O1-C2-C3 -60°; O1-C2-C3-C4 -177°; C2-C3-C4-C5 74° | 2.6
- 5: H13-O1-C2-C3 178°; O1-C2-C3-C4 -178°; C2-C3-C4-C5 74° | 2.7